Relaxed molecules, calculated positions (Å). Atoms in the order of the SMILES, hydrogens last

Positions:
N1 0.487 2.010 -1.173
C2 0.077 0.599 -1.238
C3 -1.239 0.455 -0.539
C4 -1.462 -0.393 0.466
C5 -0.416 -1.305 1.018
S6 -0.206 -1.038 2.822
C7 0.896 -1.194 0.313
C8 1.109 -0.348 -0.697
H9 1.321 2.157 -1.729
H10 0.731 2.240 -0.217
H11 -0.073 0.384 -2.301
H12 -2.029 1.111 -0.881
H13 -2.434 -0.434 0.940
H14 -0.768 -2.339 0.986
H15 0.220 0.226 2.715
H16 1.695 -1.828 0.674
H17 2.089 -0.306 -1.159

SMILES: N[C@@H]1C=C[C@H](S)C=C1

---

Positions:
N1 0.241 1.408 2.732
C2 0.382 1.117 1.403
C3 -0.171 0.065 0.763
C4 0.103 -0.176 -0.622
C5 -0.408 -1.195 -1.326
N6 -0.077 -1.359 -2.720
O7 0.678 -0.559 -3.259
O8 -0.593 -2.320 -3.285
H9 -0.496 0.950 3.237
H10 0.438 2.344 3.030
H11 1.039 1.787 0.862
H12 -0.828 -0.611 1.295
H13 0.764 0.504 -1.146
H14 -1.074 -1.958 -0.965

SMILES: N/C=C/C=C/[N+](=O)[O-]

---

Positions:
O1 0.674 3.060 -0.892
C2 0.315 1.918 -0.750
C3 -1.101 1.371 -0.779
C4 -0.913 -0.143 -0.841
C5 0.469 -0.359 -0.226
O6 0.367 -0.477 1.227
C7 0.417 -1.725 1.704
F8 0.244 -1.686 3.010
F9 -0.526 -2.518 1.175
F10 1.591 -2.322 1.454
N11 1.150 0.842 -0.527
H12 -1.594 1.687 0.140
H13 -1.649 1.788 -1.619
H14 -1.668 -0.711 -0.309
H15 -0.883 -0.484 -1.874
H16 0.993 -1.237 -0.594
H17 2.116 0.993 -0.294

SMILES: O=C1CC[C@H](OC(F)(F)F)N1

---

Positions:
Cl1 -1.730 0.267 -2.491
C2 -1.398 1.015 -0.884
C3 -0.282 0.348 -0.185
C4 0.885 0.864 0.323
C5 1.599 -0.197 0.947
C6 0.833 -1.321 0.782
Br7 1.145 -3.079 1.305
N8 -0.310 -0.992 0.113
H9 -2.335 0.949 -0.338
H10 -1.154 2.056 -1.062
H11 1.188 1.894 0.262
H12 2.547 -0.150 1.450
H13 -0.989 -1.652 -0.222

SMILES: ClCc1ccc(Br)[nH]1

---

Positions:
C1 -1.915 1.978 1.910
C2 -1.135 1.956 0.828
C3 -1.522 1.335 -0.474
S4 -0.261 0.179 -1.075
C5 -0.470 -1.134 0.072
C6 0.421 -2.110 0.264
C7 1.748 -2.225 -0.412
C8 2.876 -2.295 0.599
O9 4.080 -2.526 -0.116
B10 -1.841 2.410 -1.620
O11 -1.753 2.110 -2.938
O12 -2.268 3.655 -1.298
H13 -1.597 2.466 2.820
H14 -2.886 1.499 1.914
H15 -0.161 2.431 0.856
H16 -2.449 0.764 -0.342
H17 -1.409 -1.123 0.610
H18 0.156 -2.888 0.972
H19 1.784 -3.131 -1.022
H20 1.922 -1.381 -1.080
H21 2.685 -3.105 1.310
H22 2.926 -1.357 1.159
H23 4.810 -2.513 0.503
H24 -1.434 1.217 -3.089
H25 -2.305 3.790 -0.349

SMILES: C=C[C@H](S/C=C\CCO)B(O)O

---

Positions:
O1 -1.594 2.333 1.745
C2 -2.205 1.591 1.011
O3 -3.540 1.620 0.913
C4 -1.588 0.565 0.107
C5 -0.112 0.366 0.411
O6 0.625 1.560 0.244
C7 0.495 -0.657 -0.536
O8 -0.225 -1.857 -0.360
C9 1.966 -0.823 -0.217
N10 2.665 -1.709 -1.201
O11 1.983 -2.370 -1.978
O12 3.879 -1.730 -1.154
H13 -3.847 2.321 1.502
H14 -1.711 0.915 -0.921
H15 -2.134 -0.371 0.197
H16 -0.009 -0.011 1.435
H17 0.239 2.198 0.856
H18 0.392 -0.282 -1.560
H19 0.119 -2.476 -1.011
H20 2.103 -1.305 0.750
H21 2.497 0.123 -0.233

SMILES: O=C(O)C[C@H](O)[C@H](O)C[N+](=O)[O-]

---

Positions:
N1 2.639 -1.613 1.294
C2 1.914 -0.878 0.421
C3 0.570 -0.739 0.415
C4 -0.047 0.079 -0.617
O5 0.578 0.654 -1.498
C6 -1.563 0.212 -0.591
C7 -1.961 1.660 -0.676
F8 -3.312 1.764 -0.797
F9 -1.621 2.294 0.481
H10 3.635 -1.513 1.319
H11 2.201 -1.999 2.109
H12 2.479 -0.378 -0.356
H13 -0.051 -1.207 1.165
H14 -2.008 -0.222 0.302
H15 -1.960 -0.301 -1.468
H16 -1.493 2.188 -1.501

SMILES: N/C=C/C(=O)CC(F)F

---

Positions:
C1 -1.243 2.820 -1.716
C2 -0.534 1.888 -2.665
O3 -0.986 1.605 -3.752
C4 0.774 1.292 -2.169
C5 0.465 0.143 -1.246
C6 0.530 0.127 0.096
C7 0.967 1.313 0.918
Si8 0.036 -1.419 1.032
C9 1.528 -2.091 1.938
C10 -0.623 -2.714 -0.139
C11 -1.282 -0.959 2.277
H12 -2.228 3.064 -2.099
H13 -1.322 2.362 -0.731
H14 -0.655 3.732 -1.604
H15 1.356 2.062 -1.666
H16 1.322 0.937 -3.040
H17 0.116 -0.747 -1.762
H18 1.686 1.013 1.682
H19 1.425 2.104 0.326
H20 0.115 1.748 1.447
H21 1.259 -2.964 2.533
H22 1.956 -1.350 2.614
H23 2.306 -2.391 1.235
H24 0.131 -3.026 -0.862
H25 -1.493 -2.354 -0.689
H26 -0.928 -3.600 0.422
H27 -2.164 -0.551 1.781
H28 -0.920 -0.212 2.985
H29 -1.596 -1.832 2.851

SMILES: CC(=O)C/C=C(\C)[Si](C)(C)C